Conformers of Cc1nc(N[C@@H](C)c2cccc3cccc(CCO)c23)no1, calculated (gas phase, atoms numbered as in the SMILES, hydrogens last, from a machine-learned potential, ±0.4 kJ/mol)

| conformer | shape | ΔE (kJ/mol) |
| --- | --- | --- |
| 1 | N3-C4-N5-C6 28°; C4-N5-C6-C7 96°; N5-C6-C8-C9 -23°; C15-C16-C17-C18 105°; C16-C17-C18-O19 168°; hydrogen bond O19-H···N3 1.99 Å | 0.00 |
| 2 | N3-C4-N5-C6 -169°; C4-N5-C6-C7 165°; N5-C6-C8-C9 -43°; C15-C16-C17-C18 77°; C16-C17-C18-O19 77°; hydrogen bond O19-H···N21 2.11 Å | 4.51 |
| 3 | N3-C4-N5-C6 165°; C4-N5-C6-C7 168°; N5-C6-C8-C9 -20°; C15-C16-C17-C18 100°; C16-C17-C18-O19 -64° | 4.88 |
| 4 | N3-C4-N5-C6 167°; C4-N5-C6-C7 171°; N5-C6-C8-C9 -24°; C15-C16-C17-C18 99°; C16-C17-C18-O19 176° | 9.58 |
| 5 | N3-C4-N5-C6 -164°; C4-N5-C6-C7 96°; N5-C6-C8-C9 -17°; C15-C16-C17-C18 101°; C16-C17-C18-O19 -64° | 10.42 |